Distorted molecules: computed positions (nm), relaxed positions (nm), forces (kJ/mol/nm, ±9) and work on the way back, half of force times distance (kJ/mol); atoms in the order of the SMILES, hydrogens last

CC(=O)O[C@H](F)Cc1ccc([N+](=O)[O-])cc1

{"atoms": ["C", "C", "O", "O", "C", "F", "C", "C", "C", "C", "C", "N", "O", "O", "C", "C", "H", "H", "H", "H", "H", "H", "H", "H", "H", "H"],
 "positions": [[-0.3155, -0.2018, 0.031], [-0.2645, -0.0915, 0.1153], [-0.2523, -0.0925, 0.237], [-0.2149, 0.0095, 0.0402], [-0.1668, 0.1238, 0.1067], [-0.2686, 0.2021, 0.1412], [-0.0691, 0.1981, 0.0114], [0.0464, 0.1118, -0.0239], [0.1644, 0.1243, 0.0588], [0.2705, 0.0477, 0.0271], [0.2714, -0.0423, -0.0781], [0.3851, -0.1219, -0.1139], [0.4853, -0.1109, -0.0425], [0.3766, -0.1954, -0.2077], [0.1556, -0.0456, -0.1618], [0.046, 0.0238, -0.129], [-0.3462, -0.2824, 0.0963], [-0.4025, -0.1614, -0.0266], [-0.2434, -0.2367, -0.0402], [-0.1138, 0.0893, 0.1987], [-0.126, 0.2235, -0.0778], [-0.0461, 0.2882, 0.0593], [0.1621, 0.1894, 0.1364], [0.3658, 0.052, 0.085], [0.1567, -0.1177, -0.2458], [-0.0455, 0.0234, -0.1925]],
 "relaxed_positions": [[-0.3165, -0.2022, 0.032], [-0.2603, -0.093, 0.1171], [-0.2509, -0.0931, 0.2364], [-0.2184, 0.0111, 0.0386], [-0.1657, 0.1218, 0.1064], [-0.2699, 0.2035, 0.1419], [-0.0745, 0.1965, 0.0117], [0.047, 0.1154, -0.0233], [0.1622, 0.1239, 0.0549], [0.2739, 0.0465, 0.0263], [0.2683, -0.0396, -0.0821], [0.3856, -0.1222, -0.1133], [0.4844, -0.109, -0.0427], [0.3771, -0.1989, -0.208], [0.1557, -0.0505, -0.1622], [0.0451, 0.0277, -0.1319], [-0.3481, -0.2845, 0.095], [-0.4008, -0.1639, -0.0252], [-0.2409, -0.2358, -0.0388], [-0.1166, 0.0896, 0.1979], [-0.1321, 0.2212, -0.0774], [-0.0458, 0.2894, 0.0605], [0.1649, 0.1918, 0.139], [0.3637, 0.0519, 0.0858], [0.1561, -0.1186, -0.2459], [-0.0439, 0.0204, -0.1927]],
 "forces": [[-1513.0, 443.0, -196.0], [1485.0, -20.0, 2142.0], [-626.0, -44.0, -1568.0], [-392.0, 521.0, -738.0], [2094.0, -985.0, 248.0], [-854.0, 650.0, 150.0], [-1985.0, -1691.0, -436.0], [1688.0, 1138.0, 2148.0], [-2769.0, -1487.0, -3279.0], [3567.0, -1088.0, 980.0], [-2734.0, 1091.0, -1253.0], [1059.0, 726.0, 1767.0], [-247.0, 37.0, -175.0], [-192.0, -1031.0, -1446.0], [2819.0, -2807.0, -436.0], [-2541.0, 1361.0, -775.0], [-134.0, -96.0, -47.0], [582.0, -501.0, 400.0], [470.0, 5.0, -253.0], [-445.0, 367.0, -536.0], [-110.0, 3.0, -104.0], [731.0, 1182.0, 691.0], [186.0, 1722.0, 2085.0], [-942.0, 81.0, -360.0], [-33.0, 697.0, 529.0], [838.0, -273.0, 459.0]],
 "work": [[0.6], [5.1], [0.0], [1.7], [2.1], [1.1], [6.6], [3.2], [9.7], [6.3], [8.2], [0.7], [0.2], [2.0], [7.1], [4.9], [0.3], [1.4], [0.4], [0.9], [0.3], [1.2], [5.0], [0.8], [-0.3], [1.0]]}

Sum of the work: 70.6 kJ/mol. Energy above the relaxed shape: 70.0 kJ/mol

OCC/C=C(/C1CC1)C(F)(F)F

{"atoms": ["O", "C", "C", "C", "C", "C", "C", "C", "C", "F", "F", "F", "H", "H", "H", "H", "H", "H", "H", "H", "H", "H", "H"],
 "positions": [[0.0074, 0.1602, 0.2224], [0.0385, 0.0358, 0.2768], [-0.0123, -0.0805, 0.1947], [0.0402, -0.0744, 0.0568], [-0.033, -0.054, -0.0585], [0.0245, -0.0387, -0.195], [0.0487, 0.1034, -0.2425], [0.1671, 0.0155, -0.2094], [-0.1819, -0.0425, -0.0492], [-0.2426, -0.03, -0.1711], [-0.2402, -0.1472, 0.0055], [-0.2268, 0.0658, 0.0206], [-0.0865, 0.1612, 0.1984], [0.002, 0.0279, 0.3767], [0.1479, 0.0323, 0.2819], [-0.1206, -0.0833, 0.1989], [0.0215, -0.175, 0.2365], [0.1461, -0.0832, 0.0405], [-0.008, -0.1088, -0.2721], [0.0289, 0.1843, -0.1762], [0.0294, 0.1205, -0.3463], [0.2225, -0.0275, -0.2872], [0.2247, 0.0393, -0.1188]],
 "relaxed_positions": [[0.0065, 0.1608, 0.2233], [0.0403, 0.0347, 0.278], [-0.0122, -0.0819, 0.1948], [0.0375, -0.0742, 0.0539], [-0.0337, -0.054, -0.0572], [0.0256, -0.0365, -0.1921], [0.0498, 0.1032, -0.2437], [0.1656, 0.0142, -0.2086], [-0.1839, -0.0424, -0.0503], [-0.2387, -0.0289, -0.1712], [-0.2417, -0.1493, 0.0066], [-0.2233, 0.0647, 0.0218], [-0.0864, 0.1595, 0.1993], [0.0033, 0.0253, 0.3804], [0.1492, 0.0324, 0.2816], [-0.1209, -0.0838, 0.1996], [0.0233, -0.1746, 0.2406], [0.145, -0.0813, 0.0423], [-0.0083, -0.1072, -0.2666], [0.0282, 0.1844, -0.1757], [0.029, 0.1229, -0.3476], [0.224, -0.0274, -0.2892], [0.2218, 0.0393, -0.12]],
 "forces": [[-689.0, 616.0, -496.0], [939.0, -353.0, -93.0], [-19.0, -251.0, -11.0], [-1456.0, 418.0, -2591.0], [977.0, -348.0, 1436.0], [678.0, 599.0, 403.0], [512.0, -901.0, -390.0], [-1045.0, 228.0, 1317.0], [-1301.0, 841.0, -1041.0], [776.0, 3.0, 449.0], [-123.0, -775.0, 601.0], [550.0, -229.0, 0.0], [438.0, 18.0, 98.0], [-331.0, -118.0, 864.0], [-147.0, -1.0, 2.0], [-142.0, 51.0, -121.0], [98.0, -43.0, 371.0], [321.0, -39.0, 218.0], [36.0, 205.0, 331.0], [-214.0, 305.0, 359.0], [-80.0, 225.0, -266.0], [660.0, -289.0, -920.0], [-435.0, -164.0, -521.0]],
 "work": [[0.3], [1.0], [0.2], [5.8], [0.6], [1.6], [0.6], [1.2], [1.9], [1.5], [1.2], [1.1], [0.1], [1.5], [-0.1], [0.0], [0.8], [0.0], [1.1], [0.2], [0.5], [1.4], [0.9]]}

Sum of the work: 23.2 kJ/mol. Energy above the relaxed shape: 23.3 kJ/mol

CSCCCCOO

{"atoms": ["C", "S", "C", "C", "C", "C", "O", "O", "H", "H", "H", "H", "H", "H", "H", "H", "H", "H", "H", "H"],
 "positions": [[0.1259, 0.0589, -0.2112], [-0.0407, 0.0549, -0.1677], [-0.0599, 0.1546, -0.0238], [0.0255, 0.0908, 0.0894], [-0.0333, -0.0207, 0.1814], [-0.0804, -0.1343, 0.0897], [0.0438, -0.1727, 0.0251], [0.0041, -0.2769, -0.0809], [0.1512, 0.0315, -0.3018], [0.1486, 0.1592, -0.1975], [0.1976, -0.0076, -0.1369], [-0.1686, 0.1528, 0.006], [-0.025, 0.2549, -0.0326], [0.0441, 0.1833, 0.1699], [0.1147, 0.064, 0.0648], [0.0225, -0.0573, 0.262], [-0.1327, 0.0238, 0.2279], [-0.1679, -0.1073, 0.0157], [-0.1131, -0.2186, 0.1587], [-0.018, -0.1989, -0.1399]],
 "relaxed_positions": [[0.1303, 0.0595, -0.2033], [-0.0474, 0.0549, -0.1754], [-0.0582, 0.1471, -0.0192], [0.0205, 0.0939, 0.1004], [-0.0447, -0.02, 0.1786], [-0.0809, -0.1403, 0.0942], [0.0379, -0.18, 0.0273], [-0.0018, -0.2662, -0.0816], [0.1471, 0.0214, -0.3037], [0.167, 0.1618, -0.1977], [0.1825, -0.0039, -0.1321], [-0.1649, 0.1516, 0.0032], [-0.0261, 0.2488, -0.0417], [0.0349, 0.1777, 0.1691], [0.1201, 0.0638, 0.0683], [0.0227, -0.0507, 0.2587], [-0.1364, 0.0155, 0.2263], [-0.1563, -0.1138, 0.0199], [-0.1192, -0.2225, 0.155], [-0.027, -0.1983, -0.1464]],
 "forces": [[1916.0, -930.0, 6415.0], [-2712.0, -1086.0, -1808.0], [290.0, -1732.0, 2063.0], [-4558.0, 4257.0, 5582.0], [-4342.0, 1933.0, -2366.0], [-310.0, -1147.0, 831.0], [-1439.0, -1010.0, -198.0], [105.0, 2668.0, 185.0], [428.0, -1393.0, -4483.0], [1196.0, 1798.0, 95.0], [-1728.0, 1552.0, -1577.0], [1030.0, 55.0, -541.0], [18.0, 754.0, -519.0], [-258.0, -1956.0, -1859.0], [5251.0, -1420.0, -2078.0], [1295.0, -229.0, 775.0], [1779.0, -854.0, -679.0], [1909.0, -408.0, 1263.0], [107.0, 664.0, -1146.0], [25.0, -1516.0, 45.0]],
 "work": [[29.3], [16.0], [11.5], [48.7], [28.7], [5.4], [7.7], [13.9], [10.4], [13.3], [12.1], [2.6], [0.1], [7.4], [10.7], [-1.9], [0.8], [15.1], [0.5], [-0.7]]}

Sum of the work: 231.6 kJ/mol. Energy above the relaxed shape: 236.5 kJ/mol

O[C@H](CC1CC1)[C@H](O)C1CC1

{"atoms": ["O", "C", "C", "C", "C", "C", "C", "O", "C", "C", "C", "H", "H", "H", "H", "H", "H", "H", "H", "H", "H", "H", "H", "H", "H", "H", "H"],
 "positions": [[0.0307, -0.0953, 0.2237], [0.0011, -0.0272, 0.0943], [-0.0659, -0.0758, -0.0183], [-0.1997, -0.1352, 0.0622], [-0.3161, -0.02, 0.0414], [-0.3183, -0.1533, -0.044], [0.1515, 0.0104, 0.0668], [0.2191, 0.0767, 0.1827], [0.1459, 0.1415, -0.0376], [0.1437, 0.0872, -0.1922], [0.2598, 0.1601, -0.1185], [0.0952, -0.0623, 0.2676], [-0.0507, 0.0556, 0.1402], [-0.0167, -0.1806, -0.0366], [-0.075, -0.0293, -0.0856], [-0.1859, -0.1911, 0.1543], [-0.2897, 0.068, -0.0076], [-0.4059, -0.0219, 0.1138], [-0.2756, -0.1347, -0.1756], [-0.3845, -0.2296, -0.0122], [0.2026, -0.0564, 0.0253], [0.2799, 0.1044, 0.1417], [0.0623, 0.2132, -0.0247], [0.093, 0.1589, -0.2729], [0.1677, -0.0186, -0.2199], [0.3545, 0.1147, -0.1041], [0.2903, 0.28, -0.1612]],
 "relaxed_positions": [[0.0329, -0.1142, 0.2143], [0.0159, -0.0225, 0.1073], [-0.0639, -0.0932, -0.0003], [-0.2012, -0.1319, 0.0477], [-0.3118, -0.0307, 0.0383], [-0.3112, -0.151, -0.0524], [0.1518, 0.0259, 0.0592], [0.217, 0.0746, 0.1766], [0.1432, 0.1328, -0.0455], [0.1509, 0.0959, -0.1907], [0.2672, 0.1649, -0.1251], [0.0968, -0.0746, 0.2741], [-0.04, 0.0653, 0.1424], [-0.0083, -0.1819, -0.0319], [-0.0736, -0.0275, -0.087], [-0.2027, -0.1966, 0.1342], [-0.2877, 0.065, -0.0057], [-0.3851, -0.0271, 0.1174], [-0.2872, -0.1349, -0.1565], [-0.3841, -0.2285, -0.0341], [0.2073, -0.06, 0.0192], [0.2988, 0.1167, 0.1496], [0.0799, 0.2167, -0.0194], [0.0911, 0.1524, -0.2605], [0.1623, -0.0087, -0.2149], [0.3555, 0.1056, -0.1061], [0.286, 0.268, -0.1505]],
 "forces": [[-8630.0, -6172.0, -5027.0], [6544.0, 4083.0, 4991.0], [112.0, -18307.0, 17598.0], [-1924.0, 3530.0, -4609.0], [-1140.0, -4984.0, 1612.0], [3779.0, 2494.0, -1353.0], [-5772.0, 10568.0, 1579.0], [-13823.0, -7798.0, 7230.0], [-2839.0, -4045.0, 23.0], [804.0, 2140.0, -286.0], [1678.0, 4776.0, -3552.0], [6392.0, 3895.0, 3524.0], [-133.0, 1050.0, -744.0], [-482.0, 1775.0, -659.0], [-2581.0, 11214.0, -15594.0], [-61.0, 127.0, -355.0], [360.0, 1239.0, -475.0], [1743.0, 481.0, -1040.0], [-1616.0, -1076.0, 4154.0], [-896.0, -419.0, -560.0], [4157.0, -5662.0, -2903.0], [13585.0, 6487.0, -7949.0], [1106.0, -305.0, 385.0], [975.0, -1964.0, 1898.0], [-635.0, 1081.0, 434.0], [441.0, -803.0, 434.0], [-1146.0, -3405.0, 1242.0]],
 "work": [[72.5], [90.5], [317.8], [40.7], [21.7], [22.0], [75.0], [0.7], [21.3], [12.0], [29.4], [-7.4], [3.6], [-4.7], [19.2], [3.7], [-1.9], [15.0], [49.2], [5.7], [28.8], [136.9], [10.2], [17.2], [8.2], [3.4], [29.5]]}

Sum of the work: 1020.0 kJ/mol. Energy above the relaxed shape: 1002.6 kJ/mol